## Tautomers (computed, isolated molecules, 298.15 K, ±0.03 eV)

tautomer A: tautomer B, ΔH (A to B) (eV), ΔG (A to B) (eV), B at equilibrium (%)
- CS(=O)(=O)c1cccc(C=CCC(=N)O)c1: CS(=O)(=O)c1cccc(C=CCC(N)=O)c1, -0.554, -0.519, >99
- CS(=O)(=O)c1cccc(C=CC=C(N)O)c1: CS(=O)(=O)c1cccc(C=CCC(N)=O)c1, -0.770, -0.723, >99